Isomers (calculated, gas phase, 298.15 K):

**C8H12N4O6S2 (±0.9 kcal/mol)**

isomer: relative enthalpy (kcal/mol)
COC(=O)N(N)c1cncc(S(N)(=O)=O)c1S(C)(=O)=O: 3.5
COCSCS(=O)(=O)[C@H](O)c1nc(O)nnc1C(N)=O: 0.0

**C10H12N2O2S (±0.7 kcal/mol)**

CC(C)c1ncc(C=O)c(/C=N/O)c1S: 60.5
CC(=O)ONC(=S)Nc1ccc(C)cc1: 39.8
CS(=O)(=O)c1cc2cccc(CN)c2[nH]1: 20.3
CS(=O)(=O)c1cccc2cc(CN)[nH]c12: 16.7
CCc1nc2ccc(S(C)(=O)=O)cc2[nH]1: 10.2
O=C(O)CNC(=S)NCc1ccccc1: 0.0

**C13H17PS (±0.7 kcal/mol)**

C=C[C@H](S/C=C/P(C)C)c1ccccc1: 2.4
C=C[C@H](S/C=C/c1ccccc1)P(C)C: 0.0

**C13H10F3NS (±0.3 kcal/mol)**

FC(F)(F)c1ccc([C@H]2N[C@H]2c2cccs2)cc1: 2.0
FC(F)(F)c1ccc([C@H]2N[C@@H]2c2cccs2)cc1: 0.0

**C6H8O4 (±0.2 kcal/mol)**

CC(=O)[C@H]1C(=O)OC[C@@H]1O: 0.9
CC(=O)[C@H]1C(=O)OC[C@H]1O: 0.0

**C12H11ClO (±0.6 kcal/mol)**

CC#C/C=C/OCc1ccc(Cl)cc1: 51.7
C#CC/C=C/[C@H](O)c1ccc(Cl)cc1: 50.5
Clc1ccc(/C=C/C=C/[C@H]2CO2)cc1: 42.4
O=C/C=C/[C@H]1C[C@@H]1c1ccc(Cl)cc1: 28.4
CC(=O)[C@H]1C=C(c2ccc(Cl)cc2)C1: 23.4
C=C(C)C(=C=O)Cc1ccc(Cl)cc1: 21.7
C=C/C=C/C(=O)Cc1ccc(Cl)cc1: 17.6
C=C/C=C(\Cl)C(=O)c1ccc(C)cc1: 16.6
CC(=O)/C=C/C=C/c1ccc(Cl)cc1: 11.4
ClC[C@H](c1ccccc1)c1ccco1: 8.0
ClCc1ccc(Cc2ccccc2)o1: 5.7
O=C1C=CC[C@H](c2ccc(Cl)cc2)C1: 0.0